**Conformers, calculated (gas phase, atoms numbered as in the SMILES, hydrogens last, ±0.1 kcal/mol)**

**Fc1cccc(/C=C\CC(F)(F)F)c1**

conformer	shape	energy above the lowest (kcal/mol)
1	C5-C6-C7-C8 48°; C7-C8-C9-C10 -117°; C8-C9-C10-F11 -178°	0.00
2	C5-C6-C7-C8 -42°; C7-C8-C9-C10 -137°; C8-C9-C10-F11 180°	0.43

**N#CC/C=C/c1cccc(C(=O)O)c1**

conformer	shape	energy above the lowest (kcal/mol)
1	C2-C3-C4-C5 -2°; C4-C5-C6-C7 -170°; C9-C10-C11-O12 -180°; C10-C11-O13-H22 -180°	0.00
2	C2-C3-C4-C5 1°; C4-C5-C6-C7 168°; C9-C10-C11-O12 -1°; C10-C11-O13-H22 -180°	0.22
3	C2-C3-C4-C5 0°; C4-C5-C6-C7 -16°; C9-C10-C11-O12 0°; C10-C11-O13-H22 -180°	0.45
4	C2-C3-C4-C5 0°; C4-C5-C6-C7 -15°; C9-C10-C11-O12 180°; C10-C11-O13-H22 180°	0.56
5	C2-C3-C4-C5 -124°; C4-C5-C6-C7 -13°; C9-C10-C11-O12 -179°; C10-C11-O13-H22 -180°	1.00

**N#CC/C=C\c1cccc(C(=O)O)c1**

conformer	shape	energy above the lowest (kcal/mol)
1	C2-C3-C4-C5 -102°; C4-C5-C6-C7 43°; C9-C10-C11-O12 179°; C10-C11-O13-H22 180°	0.00
2	C2-C3-C4-C5 102°; C4-C5-C6-C7 -43°; C9-C10-C11-O12 1°; C10-C11-O13-H22 180°	0.09
3	C2-C3-C4-C5 -104°; C4-C5-C6-C7 -141°; C9-C10-C11-O12 -1°; C10-C11-O13-H22 180°	0.22
4	C2-C3-C4-C5 139°; C4-C5-C6-C7 -142°; C9-C10-C11-O12 178°; C10-C11-O13-H22 180°	0.25

**N#CC/C=C\c1cccc(C2CC2)c1**

conformer	shape	energy above the lowest (kcal/mol)
1	C2-C3-C4-C5 -101°; C4-C5-C6-C7 -136°; C9-C10-C11-C12 -142°	0.00
2	C2-C3-C4-C5 -102°; C4-C5-C6-C7 -138°; C9-C10-C11-C12 37°	0.37
3	C2-C3-C4-C5 -103°; C4-C5-C6-C7 43°; C9-C10-C11-C12 -144°	0.71
4	C2-C3-C4-C5 -103°; C4-C5-C6-C7 -139°; C9-C10-C11-C12 -48°	1.52

**N#CC/C=C\c1cccc(C=O)c1**

conformer	shape	energy above the lowest (kcal/mol)
1	C2-C3-C4-C5 -104°; C4-C5-C6-C7 45°; C9-C10-C11-O12 180°	0.00
2	C2-C3-C4-C5 -101°; C4-C5-C6-C7 -139°; C9-C10-C11-O12 1°	0.00
3	C2-C3-C4-C5 103°; C4-C5-C6-C7 -44°; C9-C10-C11-O12 1°	0.14
4	C2-C3-C4-C5 140°; C4-C5-C6-C7 -141°; C9-C10-C11-O12 180°	0.25
5	C2-C3-C4-C5 -138°; C4-C5-C6-C7 -44°; C9-C10-C11-O12 180°	0.85

**N#CC/C=C/c1cccc(CN)c1**

conformer	shape	energy above the lowest (kcal/mol)
1	C2-C3-C4-C5 -1°; C4-C5-C6-C7 -176°; C9-C10-C11-N12 -149°; C10-C11-N12-H23 -175°	0.00
2	C2-C3-C4-C5 -1°; C4-C5-C6-C7 6°; C9-C10-C11-N12 -38°; C10-C11-N12-H23 -66°	0.22
3	C2-C3-C4-C5 0°; C4-C5-C6-C7 12°; C9-C10-C11-N12 94°; C10-C11-N12-H23 -57°	0.36
4	C2-C3-C4-C5 -123°; C4-C5-C6-C7 175°; C9-C10-C11-N12 -146°; C10-C11-N12-H23 -174°	0.78
5	C2-C3-C4-C5 122°; C4-C5-C6-C7 14°; C9-C10-C11-N12 -87°; C10-C11-N12-H23 59°	1.13